# Computed electron affinities of radicals (isolated molecules, 298.15 K, ±2 kJ/mol)

radical: anion, electron affinity (kJ/mol)
C=CC1CCN([O])C(=O)C1: C=CC1CCN([O-])C(=O)C1, 153
O=C1CCC(C2CC2)C[C]1Cl: O=C1CCC(C2CC2)C[C-]1Cl, 184
C=CC1[CH]C(=O)N(O)CC1: C=CC1[CH-]C(=O)N(O)CC1, 191
CC(C)[CH]S(C)(=O)=O: CC(C)[CH-]S(C)(=O)=O, 193
O=C1[CH]CC(C2CC2)CC1Cl: O=C1[CH-]CC(C2CC2)CC1Cl, 193
C#Cc1cccc([NH])n1: C#Cc1cccc([NH-])n1, 216
[CH2]S(=O)(=O)CC(C)C: [CH2-]S(=O)(=O)CC(C)C, 218
O=C(NC[S])NCC1CC1: O=C(NC[S-])NCC1CC1, 239
O=C([N]CC1CC1)NCS: O=C([N-]CC1CC1)NCS, 267
O=C([N]CS)NCC1CC1: O=C([N-]CS)NCC1CC1, 267
[C]#Cc1cccc(N)n1: [C-]#Cc1cccc(N)n1, 313